**Enthalpies of homolysis of C(C=CC1CC1)=Cc1ccco1 (calculated, gas phase, 298.15 K, machine-learned potential, ±2 kJ/mol)**

bond: radicals formed, enthalpy of homolysis (kJ/mol)
- C-C: [CH]=Cc1ccco1 + [CH]=CC1CC1, 497
- C-C: [CH]=CC=Cc1ccco1 + [CH]1CC1, 468
- C-C: [CH]=CC=CC1CC1 + [c]1ccco1, 540
- C-H: [C](=Cc1ccco1)C=CC1CC1 + [H] (hydrogen atom), 429
- C-H: [C](=CC1CC1)C=Cc1ccco1 + [H] (hydrogen atom), 403
- C-H: [C](=CC=Cc1ccco1)C1CC1 + [H] (hydrogen atom), 450
- C-H: C(C=Cc1ccco1)=C[C]1CC1 + [H] (hydrogen atom), 364
- C-H: [CH]1CC1C=CC=Cc1ccco1 + [H] (hydrogen atom), 453
- C-H: [C](=CC=CC1CC1)c1ccco1 + [H] (hydrogen atom), 445
- C-H: [c]1ccoc1C=CC=CC1CC1 + [H] (hydrogen atom), 502
- C-H: [c]1coc(C=CC=CC2CC2)c1 + [H] (hydrogen atom), 501
- C-H: [c]1ccc(C=CC=CC2CC2)o1 + [H] (hydrogen atom), 501